Calculated bond dissociation enthalpy by substituent (gas phase, 298.15 K, ±0.5 kcal/mol)

{"substituent": "formyl", "molecule": "CC(C)(C)COC(=O)C(N)C=O", "product": "CC(C)(C)COC(=O)[C](N)C=O + [H]", "bond_dissociation_enthalpy_kcal_per_mol": 68.6}
{"substituent": "acetyl", "molecule": "CC(=O)C(N)C(=O)OCC(C)(C)C", "product": "CC(=O)[C](N)C(=O)OCC(C)(C)C + [H]", "bond_dissociation_enthalpy_kcal_per_mol": 71.0}
{"substituent": "vinyl", "molecule": "C=CC(N)C(=O)OCC(C)(C)C", "product": "C=C[C](N)C(=O)OCC(C)(C)C + [H]", "bond_dissociation_enthalpy_kcal_per_mol": 71.1}
{"substituent": "ethynyl", "molecule": "C#CC(N)C(=O)OCC(C)(C)C", "product": "C#C[C](N)C(=O)OCC(C)(C)C + [H]", "bond_dissociation_enthalpy_kcal_per_mol": 71.6}
{"substituent": "carbamoyl", "molecule": "CC(C)(C)COC(=O)C(N)C(N)=O", "product": "CC(C)(C)COC(=O)[C](N)C(N)=O + [H]", "bond_dissociation_enthalpy_kcal_per_mol": 71.8}
{"substituent": "carboxy", "molecule": "CC(C)(C)COC(=O)C(N)C(=O)O", "product": "CC(C)(C)COC(=O)[C](N)C(=O)O + [H]", "bond_dissociation_enthalpy_kcal_per_mol": 73.6}
{"substituent": "cyano", "molecule": "CC(C)(C)COC(=O)C(N)C#N", "product": "CC(C)(C)COC(=O)[C](N)C#N + [H]", "bond_dissociation_enthalpy_kcal_per_mol": 73.8}
{"substituent": "methoxycarbonyl", "molecule": "COC(=O)C(N)C(=O)OCC(C)(C)C", "product": "COC(=O)[C](N)C(=O)OCC(C)(C)C + [H]", "bond_dissociation_enthalpy_kcal_per_mol": 74.1}
{"substituent": "phenyl", "molecule": "CC(C)(C)COC(=O)C(N)c1ccccc1", "product": "CC(C)(C)COC(=O)[C](N)c1ccccc1 + [H]", "bond_dissociation_enthalpy_kcal_per_mol": 75.1}
{"substituent": "amino", "molecule": "CC(C)(C)COC(=O)C(N)N", "product": "CC(C)(C)COC(=O)[C](N)N + [H]", "bond_dissociation_enthalpy_kcal_per_mol": 75.5}
{"substituent": "acetamido", "molecule": "CC(=O)NC(N)C(=O)OCC(C)(C)C", "product": "CC(=O)N[C](N)C(=O)OCC(C)(C)C + [H]", "bond_dissociation_enthalpy_kcal_per_mol": 75.7}
{"substituent": "hydroxy", "molecule": "CC(C)(C)COC(=O)C(N)O", "product": "CC(C)(C)COC(=O)[C](N)O + [H]", "bond_dissociation_enthalpy_kcal_per_mol": 78.7}
{"substituent": "cyclopropyl", "molecule": "CC(C)(C)COC(=O)C(N)C1CC1", "product": "CC(C)(C)COC(=O)[C](N)C1CC1 + [H]", "bond_dissociation_enthalpy_kcal_per_mol": 78.8}
{"substituent": "methyl", "molecule": "CC(N)C(=O)OCC(C)(C)C", "product": "C[C](N)C(=O)OCC(C)(C)C + [H]", "bond_dissociation_enthalpy_kcal_per_mol": 79.2}
{"substituent": "ethyl", "molecule": "CCC(N)C(=O)OCC(C)(C)C", "product": "CC[C](N)C(=O)OCC(C)(C)C + [H]", "bond_dissociation_enthalpy_kcal_per_mol": 79.5}
{"substituent": "aminomethyl", "molecule": "CC(C)(C)COC(=O)C(N)CN", "product": "CC(C)(C)COC(=O)[C](N)CN + [H]", "bond_dissociation_enthalpy_kcal_per_mol": 79.6}
{"substituent": "dimethylamino", "molecule": "CN(C)C(N)C(=O)OCC(C)(C)C", "product": "CN(C)[C](N)C(=O)OCC(C)(C)C + [H]", "bond_dissociation_enthalpy_kcal_per_mol": 79.7}
{"substituent": "mercapto", "molecule": "CC(C)(C)COC(=O)C(N)S", "product": "CC(C)(C)COC(=O)[C](N)S + [H]", "bond_dissociation_enthalpy_kcal_per_mol": 79.9}
{"substituent": "methylthio", "molecule": "CSC(N)C(=O)OCC(C)(C)C", "product": "CS[C](N)C(=O)OCC(C)(C)C + [H]", "bond_dissociation_enthalpy_kcal_per_mol": 80.0}
{"substituent": "isopropyl", "molecule": "CC(C)C(N)C(=O)OCC(C)(C)C", "product": "CC(C)[C](N)C(=O)OCC(C)(C)C + [H]", "bond_dissociation_enthalpy_kcal_per_mol": 80.0}
{"substituent": "benzyl", "molecule": "CC(C)(C)COC(=O)C(N)Cc1ccccc1", "product": "CC(C)(C)COC(=O)[C](N)Cc1ccccc1 + [H]", "bond_dissociation_enthalpy_kcal_per_mol": 80.3}
{"substituent": "H", "molecule": "CC(C)(C)COC(=O)CN", "product": "CC(C)(C)COC(=O)[CH]N + [H]", "bond_dissociation_enthalpy_kcal_per_mol": 81.0}
{"substituent": "methylsulfonyl", "molecule": "CC(C)(C)COC(=O)C(N)S(C)(=O)=O", "product": "CC(C)(C)COC(=O)[C](N)S(C)(=O)=O + [H]", "bond_dissociation_enthalpy_kcal_per_mol": 81.1}
{"substituent": "nitro", "molecule": "CC(C)(C)COC(=O)C(N)[N+](=O)[O-]", "product": "CC(C)(C)COC(=O)[C](N)[N+](=O)[O-] + [H]", "bond_dissociation_enthalpy_kcal_per_mol": 81.2}
{"substituent": "trifluoromethyl", "molecule": "CC(C)(C)COC(=O)C(N)C(F)(F)F", "product": "CC(C)(C)COC(=O)[C](N)C(F)(F)F + [H]", "bond_dissociation_enthalpy_kcal_per_mol": 81.7}
{"substituent": "tert-butyl", "molecule": "CC(C)(C)COC(=O)C(N)C(C)(C)C", "product": "CC(C)(C)COC(=O)[C](N)C(C)(C)C + [H]", "bond_dissociation_enthalpy_kcal_per_mol": 81.8}
{"substituent": "hydroxymethyl", "molecule": "CC(C)(C)COC(=O)C(N)CO", "product": "CC(C)(C)COC(=O)[C](N)CO + [H]", "bond_dissociation_enthalpy_kcal_per_mol": 82.3}
{"substituent": "methoxy", "molecule": "COC(N)C(=O)OCC(C)(C)C", "product": "CO[C](N)C(=O)OCC(C)(C)C + [H]", "bond_dissociation_enthalpy_kcal_per_mol": 82.5}
{"substituent": "chloro", "molecule": "CC(C)(C)COC(=O)C(N)Cl", "product": "CC(C)(C)COC(=O)[C](N)Cl + [H]", "bond_dissociation_enthalpy_kcal_per_mol": 84.8}
{"substituent": "acetoxy", "molecule": "CC(=O)OC(N)C(=O)OCC(C)(C)C", "product": "CC(=O)O[C](N)C(=O)OCC(C)(C)C + [H]", "bond_dissociation_enthalpy_kcal_per_mol": 86.2}
{"substituent": "bromo", "molecule": "CC(C)(C)COC(=O)C(N)Br", "product": "CC(C)(C)COC(=O)[C](N)Br + [H]", "bond_dissociation_enthalpy_kcal_per_mol": 88.5}
{"substituent": "fluoro", "molecule": "CC(C)(C)COC(=O)C(N)F", "product": "CC(C)(C)COC(=O)[C](N)F + [H]", "bond_dissociation_enthalpy_kcal_per_mol": 88.5}